Heats of reaction, calculated (isolated molecules, 298.15 K, from a machine-learned potential, ±3 kJ/mol):

reaction                                                                               type                                             heat of reaction (kJ/mol)
CCc1scnc1O + O[N+](=O)[O-] ⇌ CCc1sc([N+](=O)[O-])nc1O + O                              nitration of the aromatic ring with nitric acid  -102
CCc1scnc1O + ClCl ⇌ CCc1sc(Cl)nc1O + Cl                                                chlorination of the aromatic ring                -111
CCc1scnc1O + ClCl ⇌ CC(Cl)c1scnc1O + Cl                                                chlorination of a saturated carbon               -125
CCc1scnc1O + C ⇌ CC + Cc1scnc1O                                                        exchange of groups with methane                  11
CC(C)COS(=O)(=O)c1ccccc1 + ClCl ⇌ CC(C)COS(=O)(=O)c1ccc(Cl)cc1 + Cl                    chlorination of the aromatic ring                -120
CC(C)COS(=O)(=O)c1ccccc1 + O[N+](=O)[O-] ⇌ CC(C)COS(=O)(=O)c1ccc([N+](=O)[O-])cc1 + O  nitration of the aromatic ring with nitric acid  -118
CC(C)COS(=O)(=O)c1ccccc1 + C ⇌ CCC + CCOS(=O)(=O)c1ccccc1                              exchange of groups with methane                  20
CC(C)COS(=O)(=O)c1ccccc1 + ClCl ⇌ CC(C)COS(=O)(=O)c1ccccc1Cl + Cl                      chlorination of the aromatic ring                -107
OOCC=CCc1ccccc1 + BrBr ⇌ OOCC(Br)C(Br)Cc1ccccc1                                        addition of bromine to the C=C bond              -123
OOCC=CCc1ccccc1 ⇌ O=CC=CCc1ccccc1 + O                                                  loss of water from the hydroperoxide             -259
OOCC=CCc1ccccc1 + O ⇌ OOCCC(O)Cc1ccccc1                                                addition of water to the C=C bond                -57
OOCC=CCc1ccccc1 + O ⇌ OOCC(O)CCc1ccccc1                                                addition of water to the C=C bond                -52
Nc1ccc(C(Cl)CO)cc1 + O[N+](=O)[O-] ⇌ Nc1ccc(C(Cl)CO)c([N+](=O)[O-])c1 + O              nitration of the aromatic ring with nitric acid  -113
Nc1ccc(C(Cl)CO)cc1 + O ⇌ Nc1ccc(C(O)CO)cc1 + Cl                                        exchange of chlorine for hydroxyl                18
Nc1ccc(C(Cl)CO)cc1 ⇌ Nc1ccc(C(Cl)C=O)cc1 + [H][H]                                      loss of hydrogen from the alcohol                88
Nc1ccc(C(Cl)CO)cc1 ⇌ C=C(Cl)c1ccc(N)cc1 + O                                            loss of water                                    35